## Effects of one substituent, calculated (gas phase, 298.15 K, ±0.02 eV)

### Bond dissociation enthalpy

substituent,molecule,product,bond dissociation enthalpy (eV)
dimethylamino,CN(C)C(=O)C(=O)Cc1ccccc1,CN(C)[C]=O + O=[C]Cc1ccccc1,3.337
H,O=CC(=O)Cc1ccccc1,[CH]=O + O=[C]Cc1ccccc1,3.161
isopropyl,CC(C)C(=O)C(=O)Cc1ccccc1,CC(C)[C]=O + O=[C]Cc1ccccc1,3.252
trifluoromethoxy,O=C(Cc1ccccc1)C(=O)OC(F)(F)F,O=[C]Cc1ccccc1 + O=[C]OC(F)(F)F,3.434
methylthio,CSC(=O)C(=O)Cc1ccccc1,CS[C]=O + O=[C]Cc1ccccc1,3.160
methyl,CC(=O)C(=O)Cc1ccccc1,C[C]=O + O=[C]Cc1ccccc1,3.219
trifluoromethyl,O=C(Cc1ccccc1)C(=O)C(F)(F)F,O=[C]Cc1ccccc1 + O=[C]C(F)(F)F,3.212

### Proton affinity

substituent,molecule,product,proton affinity (eV)
hydroxy,C#CCC(=N)O,C#CCC(=[NH2+])O,9.460
4-methylphenyl,C#CCC(=N)c1ccc(C)cc1,C#CCC(=[NH2+])c1ccc(C)cc1,10.037
4-cyanophenyl,C#CCC(=N)c1ccc(C#N)cc1,C#CCC(=[NH2+])c1ccc(C#N)cc1,9.527
methoxy,C#CCC(=N)OC,C#CCC(=[NH2+])OC,9.635
mercapto,C#CCC(=N)S,C#CCC(=[NH2+])S,9.534
bromo,C#CCC(=N)Br,C#CCC(=[NH2+])Br,9.157
H,C#CCC=N,C#CCC=[NH2+],9.421